Electron affinities of radicals, computed (isolated molecules, 298.15 K, machine-learned potential, ±0.03 eV):

radical,anion,electron affinity (eV)
[CH2]C(=O)NCC(=O)Nc1cccc(C=O)c1,[CH2-]C(=O)NCC(=O)Nc1cccc(C=O)c1,2.503
CC(=O)[N]CC(=O)Nc1cccc(C=O)c1,CC(=O)[N-]CC(=O)Nc1cccc(C=O)c1,3.702
CC(=O)N[CH]C(=O)Nc1cccc(C=O)c1,CC(=O)N[CH-]C(=O)Nc1cccc(C=O)c1,2.156
CC(=O)NCC(=O)[N]c1cccc(C=O)c1,CC(=O)NCC(=O)[N-]c1cccc(C=O)c1,3.531
[C]#Cc1cc(=O)[nH]c(=O)[nH]1,[C-]#Cc1cc(=O)[nH]c(=O)[nH]1,4.247
C#CC1=CC(=O)[N]C(=O)N1,C#Cc1cc(=O)[n-]c(=O)[nH]1,4.058
C#CC1=CC(=O)NC(=O)[N]1,C#Cc1cc(=O)[nH]c(=O)[n-]1,3.682